# Vibrations, computed (isolated molecules, harmonic)

## CN(C(F)(F)F)[C@]12CSC[C@H]1[C@H](O)C[C@@H](F)[C@@H]2Oc1cccnc1, C15H18F4N2O2S

Vibrational wavenumbers, cm⁻¹: 28, 39, 56, 60, 84, 105, 112, 120, 140, 154, 171, 195, 205, 225, 242, 266, 276, 284, 295, 305, 333, 358, 389, 417, 422, 442, 451, 457, 493, 511, 523, 541, 569, 580, 610, 619, 626, 653, 673, 718, 720, 757, 770, 808, 818, 844, 854, 876, 885, 911, 933, 942, 951, 997, 998, 1027, 1033, 1038, 1053, 1067, 1071, 1087, 1099, 1104, 1126, 1130, 1134, 1139, 1160, 1173, 1185, 1188, 1210, 1221, 1236, 1247, 1260, 1277, 1285, 1291, 1305, 1326, 1333, 1346, 1357, 1367, 1379, 1390, 1402, 1409, 1422, 1453, 1462, 1479, 1484, 1494, 1505, 1517, 1520, 1549, 1623, 1637, 3029, 3039, 3050, 3050, 3082, 3088, 3103, 3112, 3127, 3146, 3150, 3167, 3174, 3181, 3183, 3202, 3215, 3844
Zero-point energy: 8.949 eV
Entropy at 298.15 K (vibrations below 60 cm^-1 counted as 60): 629.5 J/(mol K)
Rotational constants (GHz): 0.336, 0.190, 0.154

## CN([C@H](F)C(=O)OCS)[C@]1(CO)CCC[C@H](O)[C@@H]1Cl, C11H19ClFNO4S

Vibrational wavenumbers, cm⁻¹: 15, 32, 52, 62, 85, 113, 122, 125, 130, 143, 176, 178, 192, 213, 229, 252, 271, 286, 299, 321, 335, 347, 349, 358, 380, 422, 456, 467, 503, 521, 552, 574, 600, 629, 665, 722, 750, 775, 811, 852, 875, 882, 904, 930, 944, 959, 989, 1000, 1016, 1048, 1065, 1072, 1090, 1102, 1113, 1128, 1147, 1150, 1183, 1202, 1215, 1245, 1263, 1266, 1268, 1292, 1302, 1309, 1330, 1344, 1348, 1366, 1381, 1382, 1389, 1402, 1406, 1428, 1438, 1461, 1478, 1486, 1487, 1494, 1500, 1509, 1534, 1537, 1775, 2712, 2992, 3036, 3044, 3050, 3059, 3059, 3088, 3091, 3093, 3102, 3104, 3104, 3115, 3133, 3139, 3157, 3726, 3791
Zero-point energy: 8.393 eV
Entropy at 298.15 K (vibrations below 60 cm^-1 counted as 60): 617.3 J/(mol K)
Rotational constants (GHz): 0.666, 0.157, 0.142

## CN(C(F)F)S(=O)(=O)c1c(F)[nH]c([N+](=O)[O-])c1Cl, C6H5ClF3N3O4S

Vibrational wavenumbers, cm⁻¹: 31, 35, 52, 69, 78, 114, 133, 155, 156, 175, 195, 224, 233, 275, 296, 305, 336, 354, 366, 402, 456, 467, 532, 548, 559, 566, 612, 625, 658, 675, 708, 760, 768, 844, 871, 986, 1056, 1082, 1143, 1159, 1161, 1182, 1213, 1247, 1273, 1316, 1375, 1390, 1421, 1439, 1452, 1466, 1508, 1516, 1519, 1556, 1595, 1626, 3051, 3147, 3186, 3188, 3632
Zero-point energy: 3.751 eV
Entropy at 298.15 K (vibrations below 60 cm^-1 counted as 60): 559.4 J/(mol K)
Rotational constants (GHz): 0.580, 0.252, 0.223

## CN(C(N)=O)c1nnc(Cl)s1, C4H5ClN4OS

Vibrational wavenumbers, cm⁻¹: 45, 66, 110, 152, 154, 219, 276, 321, 345, 372, 388, 410, 504, 558, 565, 605, 656, 672, 712, 764, 774, 894, 1088, 1105, 1141, 1158, 1162, 1238, 1335, 1390, 1436, 1482, 1516, 1517, 1557, 1625, 1783, 3037, 3103, 3187, 3497, 3720
Zero-point energy: 2.891 eV
Entropy at 298.15 K (vibrations below 60 cm^-1 counted as 60): 431.5 J/(mol K)
Rotational constants (GHz): 2.455, 0.450, 0.381

## CN([C@H](NCc1conn1)P(C)C)C1(CF)CCCCC1, C14H26FN4OP

Vibrational wavenumbers, cm⁻¹: 20, 28, 42, 47, 62, 70, 114, 123, 136, 142, 165, 186, 188, 214, 223, 237, 242, 245, 261, 276, 292, 306, 313, 330, 335, 370, 377, 411, 433, 457, 503, 525, 568, 626, 632, 656, 684, 695, 700, 728, 736, 771, 798, 818, 827, 839, 854, 862, 874, 884, 928, 936, 951, 953, 964, 966, 980, 1004, 1006, 1041, 1048, 1065, 1074, 1095, 1111, 1119, 1124, 1142, 1147, 1165, 1170, 1201, 1214, 1219, 1265, 1282, 1286, 1292, 1304, 1310, 1313, 1326, 1331, 1354, 1358, 1374, 1376, 1388, 1394, 1404, 1416, 1422, 1438, 1461, 1465, 1468, 1475, 1483, 1486, 1487, 1491, 1492, 1499, 1502, 1506, 1514, 1517, 1524, 1636, 2989, 3018, 3021, 3022, 3025, 3029, 3031, 3032, 3041, 3074, 3078, 3078, 3081, 3087, 3090, 3093, 3107, 3108, 3111, 3123, 3126, 3136, 3138, 3139, 3292, 3509
Zero-point energy: 10.977 eV
Entropy at 298.15 K (vibrations below 60 cm^-1 counted as 60): 650.6 J/(mol K)
Rotational constants (GHz): 0.358, 0.201, 0.149

## CN([C@H](O)Cl)[C@@H]1c2ncnnc2[C@H]1C(F)(F)F, C8H8ClF3N4O

Vibrational wavenumbers, cm⁻¹: 39, 49, 64, 80, 95, 119, 168, 201, 225, 231, 261, 294, 321, 328, 350, 366, 392, 497, 503, 521, 537, 559, 578, 601, 642, 695, 710, 737, 787, 854, 878, 932, 952, 960, 971, 1000, 1067, 1135, 1151, 1154, 1174, 1186, 1190, 1206, 1224, 1228, 1240, 1270, 1292, 1302, 1342, 1367, 1398, 1424, 1427, 1450, 1478, 1501, 1517, 1604, 1651, 3006, 3013, 3111, 3119, 3150, 3158, 3219, 3676
Zero-point energy: 4.707 eV
Entropy at 298.15 K (vibrations below 60 cm^-1 counted as 60): 518.5 J/(mol K)
Rotational constants (GHz): 0.538, 0.378, 0.255